## Electron affinities of radicals, calculated (gas phase, 298.15 K, from a machine-learned potential, ±0.02 eV)

radical	anion	electron affinity (eV)
[O]C(=O)COC(=O)NCF	O=C([O-])COC(=O)NCF	3.994
O=C(O)[CH]OC(=O)NCF	O=C(O)[CH-]OC(=O)NCF	1.958
O=C(O)COC(=O)[N]CF	O=C(O)COC(=O)[N-]CF	3.836
[O]C(=O)COC(=O)NCO	O=C([O-])COC(=O)NCO	4.316
O=C(O)[CH]OC(=O)NCO	O=C(O)[CH-]OC(=O)NCO	2.277
O=C(O)COC(=O)[N]CO	O=C(O)COC(=O)[N-]CO	3.717
[O]CNC(=O)OCC(=O)O	O=C(O)COC(=O)NC[O-]	2.986